**Calculated conformers (gas phase, atoms numbered as in the SMILES, hydrogens last, ±0.4 kJ/mol)**

**CCCSSCc1ccc([N+](=O)[O-])cc1**

| conformer | shape | relative energy (kJ/mol) |
| --- | --- | --- |
| 1 | C1-C2-C3-S4 -179°; C2-C3-S4-S5 61°; C3-S4-S5-C6 90°; S4-S5-C6-C7 -62°; S5-C6-C7-C8 106° | 0.00 |
| 2 | C1-C2-C3-S4 -62°; C2-C3-S4-S5 -58°; C3-S4-S5-C6 -90°; S4-S5-C6-C7 60°; S5-C6-C7-C8 -104° | 1.10 |
| 3 | C1-C2-C3-S4 -179°; C2-C3-S4-S5 165°; C3-S4-S5-C6 -91°; S4-S5-C6-C7 59°; S5-C6-C7-C8 -97° | 1.65 |
| 4 | C1-C2-C3-S4 180°; C2-C3-S4-S5 171°; C3-S4-S5-C6 -91°; S4-S5-C6-C7 58°; S5-C6-C7-C8 78° | 1.67 |
| 5 | C1-C2-C3-S4 67°; C2-C3-S4-S5 179°; C3-S4-S5-C6 -92°; S4-S5-C6-C7 59°; S5-C6-C7-C8 -99° | 4.57 |

**O=C(O)C[C@H](O)S**

| conformer | shape | relative energy (kJ/mol) |
| --- | --- | --- |
| 1 | O1-C2-O3-H8 -1°; O1-C2-C4-C5 -12°; C2-C4-C5-O6 60°; C4-C5-O6-H12 -61°; C4-C5-S7-H13 60°; hydrogen bond O6-H···O1 2.10 Å | 0.00 |
| 2 | O1-C2-O3-H8 -1°; O1-C2-C4-C5 -30°; C2-C4-C5-O6 58°; C4-C5-O6-H12 -52°; C4-C5-S7-H13 -180°; hydrogen bond O6-H···O1 1.99 Å | 0.62 |
| 3 | O1-C2-O3-H8 1°; O1-C2-C4-C5 31°; C2-C4-C5-O6 -167°; C4-C5-O6-H12 -173°; C4-C5-S7-H13 61° | 5.00 |
| 4 | O1-C2-O3-H8 0°; O1-C2-C4-C5 -33°; C2-C4-C5-O6 -68°; C4-C5-O6-H12 179°; C4-C5-S7-H13 59° | 5.20 |
| 5 | O1-C2-O3-H8 0°; O1-C2-C4-C5 -41°; C2-C4-C5-O6 60°; C4-C5-O6-H12 -46°; C4-C5-S7-H13 -57°; hydrogen bond O6-H···O1 1.96 Å | 5.36 |

13
O=C(O)C[C@H](O)S conformer 1, 0.00 kJ/mol
O -1.0983 1.0381 -0.8076
C -0.0519 1.1731 -0.2180
O 0.4428 2.3769 0.1009
C 0.8535 0.0574 0.2178
C 0.1977 -1.3151 0.1166
O -0.1842 -1.6154 -1.1943
S -1.1262 -1.5492 1.3538
H -0.1780 3.0326 -0.2424
H 1.7256 0.0839 -0.4397
H 1.1968 0.2563 1.2306
H 0.9316 -2.0671 0.4007
H -0.8222 -0.9422 -1.4582
H -1.8872 -0.5293 0.9398

13
O=C(O)C[C@H](O)S conformer 2, 0.62 kJ/mol
O -1.7206 0.3411 0.7003
C -0.7692 1.0277 0.4157
O -0.6093 2.2700 0.8939
C 0.3352 0.6337 -0.5275
C 0.5934 -0.8706 -0.5419
O -0.5365 -1.6121 -0.8792
S 1.3039 -1.3251 1.0884
H -1.3769 2.4508 1.4529
H 0.0137 0.9334 -1.5271
H 1.2397 1.1872 -0.2861
H 1.3433 -1.0909 -1.2962
H -1.2456 -1.3221 -0.2893
H 1.4290 -2.6231 0.7962

13
O=C(O)C[C@H](O)S conformer 3, 5.00 kJ/mol
O -1.0139 -1.7383 0.8803
C -0.1640 -1.5073 0.0617
O 0.7307 -2.4276 -0.3425
C 0.0099 -0.2022 -0.6617
C -0.4203 0.9744 0.1885
O -0.4983 2.0822 -0.6749
S 0.6927 1.2630 1.5982
H 0.5185 -3.2393 0.1359
H -0.6237 -0.2353 -1.5511
H 1.0386 -0.0857 -0.9949
H -1.3811 0.7527 0.6564
H -0.6624 2.8621 -0.1396
H 1.7732 1.5012 0.8436

13
O=C(O)C[C@H](O)S conformer 4, 5.20 kJ/mol
O 1.8802 0.9371 0.6884
C 1.2549 0.8094 -0.3300
O 1.7941 0.9924 -1.5496
C -0.2143 0.4830 -0.4094
C -0.6290 -0.4124 0.7367
O 0.0019 -1.6496 0.5176
S -2.4342 -0.5618 0.8902
H 2.7174 1.2358 -1.4045
H -0.4414 0.0050 -1.3602
H -0.7601 1.4247 -0.3619
H -0.3135 0.0347 1.6817
H -0.2297 -2.2391 1.2388
H -2.6265 -1.0590 -0.3379

**CC(=O)N[C@H]1N[C@H]1CF**

| conformer | shape | relative energy (kJ/mol) |
| --- | --- | --- |
| 1 | C1-C2-N4-C5 178°; C2-N4-C5-N6 -148°; N6-C7-C8-F9 -84° | 0.00 |
| 2 | C1-C2-N4-C5 -175°; C2-N4-C5-N6 176°; N6-C7-C8-F9 161° | 2.16 |
| 3 | C1-C2-N4-C5 1°; C2-N4-C5-N6 -156°; N6-C7-C8-F9 162° | 4.69 |
| 4 | C1-C2-N4-C5 -4°; C2-N4-C5-N6 72°; N6-C7-C8-F9 145° | 5.95 |
| 5 | C1-C2-N4-C5 -169°; C2-N4-C5-N6 -137°; N6-C7-C8-F9 -72° | 9.62 |

18
CC(=O)N[C@H]1N[C@H]1CF conformer 1, 0.00 kJ/mol
C -1.4400 0.5875 2.3466
C -0.7512 -0.3092 1.3493
O -0.0174 -1.2218 1.6838
N -0.9882 -0.0283 0.0392
C -0.3682 -0.7774 -1.0033
N -0.0978 0.0079 -2.1951
C 1.0309 -0.5201 -1.4067
C 1.8733 0.4814 -0.6951
F 2.8260 0.9885 -1.5692
H -2.1576 1.2631 1.8866
H -0.6833 1.1707 2.8676
H -1.9451 -0.0346 3.0805
H -1.5430 0.7645 -0.2279
H -0.7329 -1.7901 -1.1107
H -0.2420 -0.5460 -3.0293
H 1.5696 -1.3657 -1.8147
H 2.3975 0.0164 0.1385
H 1.2693 1.3132 -0.3403

18
CC(=O)N[C@H]1N[C@H]1CF conformer 2, 2.16 kJ/mol
C -2.8927 0.5009 0.0843
C -1.7004 -0.3225 -0.3316
O -1.7809 -1.5083 -0.5903
N -0.5176 0.3512 -0.4122
C 0.6550 -0.2884 -0.9031
N 1.7979 0.6006 -1.0164
C 1.8428 -0.5132 -0.0480
C 1.8744 -0.0764 1.3795
F 1.4957 -1.1315 2.1930
H -2.6228 1.4931 0.4390
H -3.4235 -0.0334 0.8673
H -3.5616 0.5963 -0.7687
H -0.4865 1.3484 -0.3007
H 0.4537 -1.0126 -1.6794
H 2.3432 0.3895 -1.8414
H 2.4603 -1.3694 -0.2875
H 1.1842 0.7488 1.5438
H 2.8788 0.2271 1.6724

18
CC(=O)N[C@H]1N[C@H]1CF conformer 3, 4.69 kJ/mol
C 1.2047 1.1517 -1.4311
C 1.8579 0.2248 -0.4390
O 3.0120 0.3422 -0.0766
N 1.0643 -0.7790 0.0483
C -0.2863 -1.0253 -0.3171
N -1.0324 -1.7574 0.6926
C -1.4200 -0.3725 0.3885
C -1.1870 0.5909 1.5055
F -1.1943 1.8834 0.9944
H 0.8457 0.5970 -2.2983
H 1.9392 1.8833 -1.7480
H 0.3513 1.6547 -0.9775
H 1.4908 -1.4068 0.7096
H -0.4526 -1.2958 -1.3532
H -1.6695 -2.4148 0.2624
H -2.3239 -0.2116 -0.1859
H -0.2223 0.4111 1.9746
H -1.9778 0.5240 2.2507

18
CC(=O)N[C@H]1N[C@H]1CF conformer 4, 5.95 kJ/mol
C 0.4135 2.4025 0.6406
C 0.6175 1.1734 1.4870
O 1.2667 1.1735 2.5136
N 0.0302 0.0251 1.0235
C -0.7956 -0.0713 -0.1226
N -0.1396 0.0544 -1.4303
C -0.6698 -1.2487 -1.0060
C 0.3781 -2.2775 -0.7248
F -0.0460 -3.0784 0.3312
H 0.8520 2.2516 -0.3443
H 0.8857 3.2415 1.1384
H -0.6486 2.6071 0.5047
H 0.1377 -0.7864 1.6103
H -1.7825 0.3693 -0.0415
H -0.7726 0.4937 -2.0881
H -1.5797 -1.6086 -1.4674
H 1.3102 -1.7973 -0.4393
H 0.5427 -2.9237 -1.5852